**Reaction thermochemistry, calculated (isolated molecules, 298.15 K, ±0.6 kcal/mol)**

| reaction | type | reaction enthalpy (kcal/mol) | ΔG (kcal/mol) |
| --- | --- | --- | --- |
| Nc1coc(O)n1 + O[N+](=O)[O-] ⇌ Nc1nc(O)oc1[N+](=O)[O-] + O | nitration of the aromatic ring with nitric acid | -31.6 | -30.1 |
| Nc1coc(O)n1 + ClCl ⇌ Nc1nc(O)oc1Cl + Cl | chlorination of the aromatic ring | -25.5 | -25.2 |
| Nc1coc(S)n1 + ClCl ⇌ Nc1nc(S)oc1Cl + Cl | chlorination of the aromatic ring | -25.6 | -25.3 |
| Nc1coc(S)n1 + O[N+](=O)[O-] ⇌ Nc1nc(S)oc1[N+](=O)[O-] + O | nitration of the aromatic ring with nitric acid | -30.7 | -29.2 |
| Nc1cocn1 + O[N+](=O)[O-] ⇌ Nc1ncoc1[N+](=O)[O-] + O | nitration of the aromatic ring with nitric acid | -29.9 | -28.4 |
| Nc1cocn1 + O[N+](=O)[O-] ⇌ Nc1coc([N+](=O)[O-])n1 + O | nitration of the aromatic ring with nitric acid | -20.1 | -18.9 |
| Nc1cocn1 + ClCl ⇌ Nc1coc(Cl)n1 + Cl | chlorination of the aromatic ring | -26.0 | -25.5 |
| Nc1cocn1 + ClCl ⇌ Nc1ncoc1Cl + Cl | chlorination of the aromatic ring | -25.9 | -25.5 |
| Nc1nc(-c2ccccc2)co1 + ClCl ⇌ Nc1nc(-c2ccc(Cl)cc2)co1 + Cl | chlorination of the aromatic ring | -29.6 | -29.2 |
| Nc1nc(-c2ccccc2)co1 + ClCl ⇌ Nc1nc(-c2ccccc2)c(Cl)o1 + Cl | chlorination of the aromatic ring | -25.3 | -24.7 |
| Nc1nc(-c2ccccc2)co1 + O[N+](=O)[O-] ⇌ Nc1nc(-c2ccccc2)c([N+](=O)[O-])o1 + O | nitration of the aromatic ring with nitric acid | -23.4 | -21.8 |
| Nc1nc(-c2ccccc2)co1 + O[N+](=O)[O-] ⇌ Nc1nc(-c2ccccc2[N+](=O)[O-])co1 + O | nitration of the aromatic ring with nitric acid | -25.8 | -24.1 |
| Nc1nc(Br)co1 + O[N+](=O)[O-] ⇌ Nc1nc(Br)c([N+](=O)[O-])o1 + O | nitration of the aromatic ring with nitric acid | -22.4 | -21.2 |
| Nc1nc(Br)co1 + Cl ⇌ Nc1nc(Cl)co1 + Br | exchange of bromine for chlorine | 0.9 | 0.9 |
| Nc1nc(Br)co1 + ClCl ⇌ Nc1nc(Br)c(Cl)o1 + Cl | chlorination of the aromatic ring | -24.7 | -24.3 |
| Nc1nc(C(=O)O)co1 + ClCl ⇌ Nc1nc(C(=O)O)c(Cl)o1 + Cl | chlorination of the aromatic ring | -23.9 | -23.5 |
| Nc1nc(C(=O)O)co1 + CO ⇌ COC(=O)c1coc(N)n1 + O | esterification with methanol | -3.9 | -3.0 |
| Nc1nc(C(=O)O)co1 + O[N+](=O)[O-] ⇌ Nc1nc(C(=O)O)c([N+](=O)[O-])o1 + O | nitration of the aromatic ring with nitric acid | -18.3 | -16.6 |
| Nc1nc(C(=O)O)co1 ⇌ Nc1ncco1 + O=C=O | loss of carbon dioxide | -4.7 | -15.4 |
| Nc1nc(C(=O)O)co1 + CN ⇌ CNC(=O)c1coc(N)n1 + O | condensation of the acid with methylamine | -10.2 | -9.9 |
| Nc1nc(C(=O)O)co1 + C ⇌ Cc1coc(N)n1 + O=CO | exchange of groups with methane | 7.1 | 4.8 |
| Nc1nc(C2CC2)co1 + [H][H] ⇌ CCCc1coc(N)n1 | opening of the three-membered ring with hydrogen | -35.4 | -27.8 |
| Nc1nc(C2CC2)co1 + ClCl ⇌ Nc1nc(C2(Cl)CC2)co1 + Cl | chlorination of a saturated carbon | -29.0 | -28.3 |
| Nc1nc(C2CC2)co1 + ClCl ⇌ Nc1nc(C2CC2Cl)co1 + Cl | chlorination of a saturated carbon | -28.5 | -28.1 |
| Nc1nc(C2CC2)co1 + [H][H] ⇌ CC(C)c1coc(N)n1 | opening of the three-membered ring with hydrogen | -36.8 | -28.9 |
| Nc1nc(C2CC2)co1 + O[N+](=O)[O-] ⇌ Nc1nc(C2CC2)c([N+](=O)[O-])o1 + O | nitration of the aromatic ring with nitric acid | -27.2 | -25.9 |
| Nc1nc(C2CC2)co1 + ClCl ⇌ Nc1nc(C2CC2)c(Cl)o1 + Cl | chlorination of the aromatic ring | -25.9 | -25.6 |
| Nc1nc(C=O)co1 + CN ⇌ CN=Cc1coc(N)n1 + O | imine formation with methylamine | -5.7 | -4.5 |
| Nc1nc(C=O)co1 + CO ⇌ COC(O)c1coc(N)n1 | addition of methanol to the carbonyl group | -9.5 | 3.0 |
| Nc1nc(C=O)co1 + O[N+](=O)[O-] ⇌ Nc1nc(C=O)c([N+](=O)[O-])o1 + O | nitration of the aromatic ring with nitric acid | -20.1 | -19.0 |
| Nc1nc(C=O)co1 + OO ⇌ Nc1nc(C(=O)O)co1 + O | oxidation of the C(=O)-H group with hydrogen peroxide | -87.0 | -85.4 |
| Nc1nc(C=O)co1 + C ⇌ C=O + Cc1coc(N)n1 | exchange of groups with methane | 9.7 | 8.4 |
| Nc1nc(C=O)co1 + C#N ⇌ N#CC(O)c1coc(N)n1 | addition of hydrogen cyanide to the carbonyl group | -11.0 | -0.2 |
| Nc1nc(C=O)co1 + O ⇌ Nc1nc(C(O)O)co1 | hydration of the carbonyl group | -4.7 | 6.5 |
| Nc1nc(C=O)co1 + ClCl ⇌ Nc1nc(C=O)c(Cl)o1 + Cl | chlorination of the aromatic ring | -24.5 | -24.0 |
| Nc1nc(CO)co1 + ClCl ⇌ Nc1nc(C(O)Cl)co1 + Cl | chlorination of a saturated carbon | -32.7 | -31.9 |
| Nc1nc(CO)co1 ⇌ Nc1nc(C=O)co1 + [H][H] | loss of hydrogen from the alcohol | 16.6 | 8.2 |
| Nc1nc(CO)co1 + O[N+](=O)[O-] ⇌ Nc1nc(CO)c([N+](=O)[O-])o1 + O | nitration of the aromatic ring with nitric acid | -25.7 | -23.9 |
| Nc1nc(CO)co1 + ClCl ⇌ Nc1nc(CO)c(Cl)o1 + Cl | chlorination of the aromatic ring | -25.3 | -25.0 |
| Nc1nc(CO)co1 + C ⇌ CO + Cc1coc(N)n1 | exchange of groups with methane | 4.7 | 2.8 |
| Nc1nc(Cl)co1 + O[N+](=O)[O-] ⇌ Nc1nc(Cl)c([N+](=O)[O-])o1 + O | nitration of the aromatic ring with nitric acid | -22.5 | -21.3 |
| Nc1nc(Cl)co1 + ClCl ⇌ Nc1nc(Cl)c(Cl)o1 + Cl | chlorination of the aromatic ring | -24.6 | -24.3 |
| Nc1nc(O)co1 + ClCl ⇌ Nc1nc(O)c(Cl)o1 + Cl | chlorination of the aromatic ring | -24.2 | -24.0 |
| Nc1nc(O)co1 + O[N+](=O)[O-] ⇌ Nc1nc(O)c([N+](=O)[O-])o1 + O | nitration of the aromatic ring with nitric acid | -30.6 | -28.9 |